# Geometry and vibrations (calculated, gas phase, Å, at the energy minimum)

## NC[C@@H]1CC[C@@H](C(=O)O)CC1, C8H15NO2

26
C8H15NO2
H 0.99 1.80 0.88
C -0.45 -1.56 -0.56
H 1.79 -0.56 0.74
H 3.40 -2.46 -2.38
H -2.32 -0.84 0.24
H 2.41 0.38 -0.61
H 0.30 1.67 -0.73
H -0.21 -2.15 0.33
C -1.74 1.68 1.11
C -0.77 0.57 0.77
C -1.41 -0.43 -0.20
H 0.64 -0.49 -2.08
H -0.53 0.03 1.69
C 1.50 -0.02 -0.17
H -1.79 3.36 2.29
C 0.53 1.10 0.18
H -1.70 0.10 -1.11
N -1.19 2.56 2.15
C 0.85 -1.02 -1.14
H -0.92 -2.25 -1.27
H -1.15 2.06 3.03
H -2.70 1.24 1.39
C 1.81 -2.13 -1.46
O 1.75 -3.26 -1.06
H -1.91 2.29 0.22
O 2.82 -1.70 -2.25

Vibrational wavenumbers, cm⁻¹: 33, 64, 110, 146, 191, 227, 233, 240, 287, 349, 415, 451, 468, 490, 546, 597, 656, 744, 796, 804, 835, 883, 914, 933, 955, 978, 1015, 1052, 1056, 1078, 1093, 1125, 1133, 1148, 1191, 1211, 1245, 1270, 1293, 1303, 1313, 1332, 1342, 1347, 1372, 1379, 1392, 1410, 1430, 1430, 1488, 1493, 1499, 1508, 1516, 1660, 1811, 2976, 2981, 3006, 3011, 3024, 3036, 3045, 3054, 3068, 3092, 3096, 3103, 3503, 3590, 3772
Zero-point energy: 145.3 kcal/mol
Entropy at 298.15 K (vibrations below 60 cm^-1 counted as 60): 434.4 J/(mol K)
Rotational constants (GHz): 2.826, 0.521, 0.473

## NC[C@@H]1CC[C@H](C(N)=O)CC1, C8H16N2O

27
C8H16N2O
H -0.34 -1.45 1.48
C 1.55 0.93 0.11
H -3.42 -2.98 0.82
H 2.26 -0.68 -1.14
H 0.36 -2.25 -0.76
C 0.23 -1.18 -0.58
H 2.50 1.15 0.60
H -0.22 -0.76 -1.47
C 1.51 1.91 -1.07
H -1.37 0.99 -0.00
H 2.05 -1.11 0.54
C 1.59 -0.55 -0.28
H 0.31 1.01 -2.47
H 0.34 2.25 1.32
C -0.74 -0.96 0.58
O -2.74 -1.14 -0.72
C -0.89 0.54 0.87
H -0.49 2.06 -1.53
N 0.39 1.90 -2.01
C -2.09 -1.55 0.23
H 2.42 1.74 -1.66
H -1.99 -2.89 1.79
C 0.46 1.18 1.17
N -2.53 -2.56 1.02
H -1.56 0.69 1.71
H 0.82 0.77 2.12
H 1.59 2.92 -0.67

Vibrational wavenumbers, cm⁻¹: 23, 34, 63, 122, 180, 194, 215, 251, 271, 299, 351, 384, 450, 452, 492, 589, 632, 711, 748, 759, 788, 832, 851, 853, 930, 940, 951, 965, 1036, 1070, 1081, 1091, 1094, 1117, 1123, 1167, 1213, 1238, 1242, 1286, 1311, 1328, 1354, 1358, 1368, 1380, 1386, 1398, 1414, 1416, 1436, 1485, 1486, 1495, 1499, 1508, 1626, 1662, 1760, 2996, 3006, 3011, 3017, 3029, 3042, 3043, 3056, 3059, 3068, 3100, 3105, 3526, 3610, 3614, 3754
Zero-point energy: 152.7 kcal/mol
Entropy at 298.15 K (vibrations below 60 cm^-1 counted as 60): 448.8 J/(mol K)
Rotational constants (GHz): 2.002, 0.668, 0.632